Vibrations of CCO[C@@H]1CC[C@@H](C=O)[C@@H](OC)C1, C10H18O3 (calculated, isolated molecules, harmonic)

Harmonic vibrations (cm^-1): 29, 43, 46, 62, 91, 124, 164, 176, 209, 235, 249, 271, 277, 327, 361, 409, 446, 478, 529, 549, 595, 694, 808, 825, 831, 894, 908, 919, 955, 976, 1017, 1044, 1060, 1085, 1097, 1132, 1136, 1148, 1166, 1172, 1186, 1190, 1212, 1218, 1248, 1264, 1299, 1310, 1317, 1334, 1348, 1368, 1380, 1394, 1405, 1412, 1414, 1422, 1444, 1478, 1488, 1492, 1496, 1502, 1509, 1510, 1518, 1534, 1773, 2936, 2984, 2989, 3006, 3009, 3027, 3032, 3039, 3047, 3050, 3054, 3069, 3084, 3092, 3102, 3129, 3136, 3141
Zero-point energy: 171.5 kcal/mol
Entropy at 298.15 K (vibrations below 60 cm^-1 counted as 60): 504.1 J/(mol K)
Rotational constants (GHz): 1.553, 0.409, 0.355